Computed binding of pairs of molecules (gas phase, best geometry found, against the relaxed molecules far apart, ±0.004 eV):

pair: energy gained on contact (eV)
- C[C@@H]1C=C1F with dimethyl ether, COC: 0.137
- C=CCCCF with hydrogen chloride, Cl: 0.197